## Reaction enthalpies from bond strengths (calculated, gas phase, 298.15 K, bond dissociation enthalpies in kcal/mol, ±0.6 kcal/mol)

CC#CC1CCC(C(N)=O)C1=O + chlorine (ClCl) → CC#CCl + NC(=O)C1CCC(Cl)C1=O
Broken: C-C in CC#CC1CCC(C(N)=O)C1=O 113.7, Cl-Cl in chlorine (ClCl) 57.8
Formed: C-Cl in CC#CCl 109.7, C-Cl in NC(=O)C1CCC(Cl)C1=O 73.1
ΔH = 171.5 - 182.8 = -11.3 kcal/mol

CC(=O)CC1CCC(Br)C1=O + ammonia (N) → NC(=O)CC1CCC(Br)C1=O + methane (C)
Broken: C-C in CC(=O)CC1CCC(Br)C1=O 85.5, N-H in ammonia (N) 107.2
Formed: C-N in NC(=O)CC1CCC(Br)C1=O 99.5, C-H in methane (C) 104.7
ΔH = 192.7 - 204.2 = -11.5 kcal/mol

CC(=O)CC1CCC([Si](C)(C)C)C1=O + hydrogen ([H][H]) → acetone (CC(C)=O) + C[Si](C)(C)C1CCCC1=O
Broken: C-C in CC(=O)CC1CCC([Si](C)(C)C)C1=O 78.3, H-H in hydrogen ([H][H]) 104.1
Formed: C-H in acetone (CC(C)=O) 96.4, C-H in C[Si](C)(C)C1CCCC1=O 92.1
ΔH = 182.4 - 188.5 = -6.1 kcal/mol